Reaction enthalpies from bond strengths, calculated (gas phase, 298.15 K, bond dissociation enthalpies in kJ/mol, ±2 kJ/mol)

CC(=O)NC1CCC(CN)CC1 + [H][H] -> NCC1CCC(N)CC1 + CC=O: ΔH 41 kJ/mol
  broken: N-C in CC(=O)NC1CCC(CN)CC1 400, H-H in [H][H] 435
  formed: N-H in NCC1CCC(N)CC1 421, C-H in CC=O 373

CC(=O)NC1CCC(O)CC1 + OO -> CC(=O)NC1CCC(O)(O)CC1 + O: ΔH -315 kJ/mol
  broken: C-H in CC(=O)NC1CCC(O)CC1 394, O-O in OO 210
  formed: C-O in CC(=O)NC1CCC(O)(O)CC1 423, H-O in O 496